## Enthalpies of isomers, computed (gas phase, 298.15 K)

### C7H13ClO (±0.008 eV)

| isomer | ΔH relative to the lowest isomer listed (eV) |
| --- | --- |
| C[C@H]1C[C@@H](O)C[C@H](Cl)C1 | 0.011 |
| C[C@H]1C[C@H](O)C[C@@H](Cl)C1 | 0.000 |
| C[C@H]1C[C@@H](O)C[C@@H](Cl)C1 | 0.011 |
| C[C@H]1C[C@H](O)C[C@H](Cl)C1 | 0.035 |

### C6H8O4 (±0.02 eV)

| isomer | ΔH relative to the lowest isomer listed (eV) |
| --- | --- |
| C#CCOC(=O)OCCO | 2.134 |
| O=C[C@H]1C[C@@H](C(=O)O)CO1 | 0.395 |
| O=C[C@H]1CO[C@@H](C(=O)O)C1 | 0.427 |
| C#CCOCOCC(=O)O | 2.455 |
| O=C(O)CC(=O)OC1CC1 | 0.459 |
| C=CCOC(=O)CC(=O)O | 0.156 |
| C=C(C)OC(=O)CC(=O)O | 0.000 |
| C=CCOC(=O)OCC=O | 1.128 |

### C13H20F5NO2 (±0.013 eV)

| isomer | ΔH relative to the lowest isomer listed (eV) |
| --- | --- |
| O=C(CCCO)CN[C@H]1CC[C@@H](C(F)F)[C@H](C(F)(F)F)C1 | 0.000 |
| O=C(CCCO)CN[C@H]1CC[C@H](C(F)F)[C@H](C(F)(F)F)C1 | 0.047 |
| O=C(CCCO)CN[C@H]1CC[C@H](C(F)F)[C@@H](C(F)(F)F)C1 | 0.023 |
| O=C(CCCO)CN[C@H]1CC[C@@H](C(F)F)[C@@H](C(F)(F)F)C1 | 0.083 |

### C7H11N (±0.008 eV)

| isomer | ΔH relative to the lowest isomer listed (eV) |
| --- | --- |
| C#C/C=N/CC(C)C | 0.014 |
| C#C/C=N\CC(C)C | 0.000 |

### C8H13FN2OS (±0.02 eV)

| isomer | ΔH relative to the lowest isomer listed (eV) |
| --- | --- |
| C=CN1C[C@](F)(NO)[C@@](S)(C=C)C1 | 2.366 |
| CC(C)[C@H](O)[C@](F)(S)c1cc[nH]n1 | 0.000 |
| C#C[C@H]1COC[C@H](NN)[C@@]1(F)SC | 2.736 |

### C13H13NO2 (±0.011 eV)

| isomer | ΔH relative to the lowest isomer listed (eV) |
| --- | --- |
| Nc1ccc(/C=C/OCc2ccco2)cc1 | 0.007 |
| Nc1ccc(/C=C\OCc2ccco2)cc1 | 0.000 |

### C5H6Br2O (±0.008 eV)

| isomer | ΔH relative to the lowest isomer listed (eV) |
| --- | --- |
| C=CO[C@H](Br)/C=C\Br | 0.000 |
| C=CO[C@H](Br)/C=C/Br | 0.018 |

### C15H25NO2 (±0.012 eV)

| isomer | ΔH relative to the lowest isomer listed (eV) |
| --- | --- |
| C(=N\OC[C@]12CCC[C@@H]1CCCCO2)/C1CCC1 | 0.140 |
| C(=N/OC[C@]12CCC[C@@H]1CCCCO2)/C1CCC1 | 0.137 |
| C(=N\OC[C@]12CCC[C@H]1CCCCO2)/C1CCC1 | 0.009 |
| C(=N/OC[C@]12CCC[C@H]1CCCCO2)/C1CCC1 | 0.000 |